Conformers, computed (gas phase, atoms numbered as in the SMILES, hydrogens last, from a machine-learned potential, ±0.4 kJ/mol)

c1nnc2c(n1)[C@H]1NCC[C@H]1C2

{"conformer": "1", "shape": "differs in other angles", "relative_energy_kj_per_mol": 0.00}
{"conformer": "2", "shape": "differs in other angles", "relative_energy_kj_per_mol": 3.66}
{"conformer": "3", "shape": "differs in other angles", "relative_energy_kj_per_mol": 4.40}
{"conformer": "4", "shape": "differs in other angles", "relative_energy_kj_per_mol": 4.66}

CN(C#N)c1nnno1

{"conformer": "1", "shape": "C1-N2-C5-N6 3°", "relative_energy_kj_per_mol": 0.00}
{"conformer": "2", "shape": "C1-N2-C5-N6 -176°", "relative_energy_kj_per_mol": 6.31}

12
CN(C#N)c1nnno1 conformer 1, 0.00 kJ/mol
C -0.167 -0.783 -1.469
N -0.155 0.322 -0.502
C -0.653 1.521 -0.844
N -1.084 2.540 -1.190
C 0.210 0.072 0.783
N 0.607 -1.089 1.230
N 0.875 -0.830 2.549
N 0.665 0.346 2.879
O 0.193 1.034 1.674
H -1.026 -1.426 -1.298
H 0.747 -1.355 -1.349
H -0.213 -0.351 -2.462

12
CN(C#N)c1nnno1 conformer 2, 6.31 kJ/mol
C -1.080 0.928 -0.851
N -0.233 -0.226 -0.524
C -0.034 -1.183 -1.448
N 0.081 -1.975 -2.286
C 0.488 -0.259 0.629
N 1.328 -1.188 0.995
N 1.750 -0.747 2.220
N 1.241 0.325 2.575
O 0.334 0.724 1.485
H -0.470 1.775 -1.157
H -1.668 1.192 0.022
H -1.737 0.634 -1.661

CC(=O)[C@]1(NN)O[C@]1(F)B(O)O

{"conformer": "1", "shape": "C1-C2-C4-N5 -21°; C2-C4-N5-N6 -68°; C4-N5-N6-H17 161°; O7-C8-B10-O11 142°; C8-B10-O11-H19 -2°; hydrogen bond O12-H···O3 1.89 Å", "relative_energy_kj_per_mol": 0.00}
{"conformer": "2", "shape": "C1-C2-C4-N5 -9°; C2-C4-N5-N6 82°; C4-N5-N6-H17 84°; O7-C8-B10-O11 -39°; C8-B10-O11-H19 -8°; hydrogen bond O11-H···O3 1.80 Å", "relative_energy_kj_per_mol": 7.85}
{"conformer": "3", "shape": "C1-C2-C4-N5 -6°; C2-C4-N5-N6 80°; C4-N5-N6-H17 86°; O7-C8-B10-O11 -44°; C8-B10-O11-H19 -7°; hydrogen bond O11-H···O3 1.81 Å", "relative_energy_kj_per_mol": 10.39}
{"conformer": "4", "shape": "C1-C2-C4-N5 21°; C2-C4-N5-N6 69°; C4-N5-N6-H17 82°; O7-C8-B10-O11 -172°; C8-B10-O11-H19 -179°", "relative_energy_kj_per_mol": 14.51}
{"conformer": "5", "shape": "C1-C2-C4-N5 100°; C2-C4-N5-N6 76°; C4-N5-N6-H17 36°; O7-C8-B10-O11 152°; C8-B10-O11-H19 178°", "relative_energy_kj_per_mol": 41.02}

CS(=O)(=O)C[C@](N)(C#N)c1ccc(F)cc1

{"conformer": "1", "shape": "C1-S2-C5-C6 -84°; S2-C5-C6-N7 -70°; C5-C6-N7-H22 58°; C5-C6-C10-C11 -105°; hydrogen bond N7-H···O3 2.11 Å", "relative_energy_kj_per_mol": 0.00}
{"conformer": "2", "shape": "C1-S2-C5-C6 -92°; S2-C5-C6-N7 47°; C5-C6-N7-H22 169°; C5-C6-C10-C11 -79°; hydrogen bond N7-H···O4 2.24 Å", "relative_energy_kj_per_mol": 0.44}
{"conformer": "3", "shape": "C1-S2-C5-C6 -82°; S2-C5-C6-N7 -64°; C5-C6-N7-H22 -72°; C5-C6-C10-C11 -111°; hydrogen bond N7-H···O3 2.07 Å", "relative_energy_kj_per_mol": 1.73}
{"conformer": "4", "shape": "C1-S2-C5-C6 -160°; S2-C5-C6-N7 70°; C5-C6-N7-H22 -180°; C5-C6-C10-C11 -85°; hydrogen bond N7-H···O3 2.10 Å", "relative_energy_kj_per_mol": 2.71}
{"conformer": "5", "shape": "C1-S2-C5-C6 161°; S2-C5-C6-N7 -74°; C5-C6-N7-H22 179°; C5-C6-C10-C11 75°; hydrogen bond N7-H···O3 2.11 Å", "relative_energy_kj_per_mol": 6.97}